Computed conformers of CC(=O)NC/C=C/S(C)(=O)=O (isolated molecules, atoms numbered as in the SMILES, hydrogens last, ±0.4 kJ/mol)

conformer,shape,ΔE (kJ/mol)
1,C1-C2-N4-C5 -179°; C2-N4-C5-C6 84°; N4-C5-C6-C7 -4°; C6-C7-S8-C9 110°,0.00
2,C1-C2-N4-C5 174°; C2-N4-C5-C6 -89°; N4-C5-C6-C7 -126°; C6-C7-S8-C9 110°,5.05
3,C1-C2-N4-C5 -179°; C2-N4-C5-C6 -117°; N4-C5-C6-C7 -125°; C6-C7-S8-C9 111°,5.35
4,C1-C2-N4-C5 174°; C2-N4-C5-C6 -81°; N4-C5-C6-C7 90°; C6-C7-S8-C9 -118°,6.98
5,C1-C2-N4-C5 14°; C2-N4-C5-C6 80°; N4-C5-C6-C7 -6°; C6-C7-S8-C9 -120°,11.82